Computed conformers (gas phase, atoms numbered as in the SMILES, hydrogens last, machine-learned potential, ±0.4 kJ/mol)

**COCC(C)(C)N1CN(/C=N/O)[C@H]2[C@H](F)[C@H](C(F)(F)F)C[C@@H]2[C@@H]1C**

conformer	shape	ΔE (kJ/mol)
1	C1-O2-C3-C4 178°; O2-C3-C4-C5 52°; C3-C4-N7-C8 145°; C8-N9-C10-N11 14°; C10-N11-O12-H39 177°	0.00
2	C1-O2-C3-C4 -180°; O2-C3-C4-C5 63°; C3-C4-N7-C8 79°; C8-N9-C10-N11 14°; C10-N11-O12-H39 177°	1.07
3	C1-O2-C3-C4 -177°; O2-C3-C4-C5 -61°; C3-C4-N7-C8 29°; C8-N9-C10-N11 16°; C10-N11-O12-H39 175°	2.04
4	C1-O2-C3-C4 -180°; O2-C3-C4-C5 -58°; C3-C4-N7-C8 -97°; C8-N9-C10-N11 13°; C10-N11-O12-H39 178°	4.23
5	C1-O2-C3-C4 177°; O2-C3-C4-C5 54°; C3-C4-N7-C8 -75°; C8-N9-C10-N11 12°; C10-N11-O12-H39 178°	8.49

**C=C[C@H](OC#N)Oc1ccccc1**

conformer	shape	ΔE (kJ/mol)
1	C1-C2-C3-O4 -104°; C2-C3-O4-C5 79°; C2-C3-O7-C8 -164°; C3-O7-C8-C9 -12°	0.00
2	C1-C2-C3-O4 -107°; C2-C3-O4-C5 -57°; C2-C3-O7-C8 -165°; C3-O7-C8-C9 168°	0.05
3	C1-C2-C3-O4 -17°; C2-C3-O4-C5 -67°; C2-C3-O7-C8 -163°; C3-O7-C8-C9 168°	3.18
4	C1-C2-C3-O4 127°; C2-C3-O4-C5 90°; C2-C3-O7-C8 -164°; C3-O7-C8-C9 169°	4.08
5	C1-C2-C3-O4 -103°; C2-C3-O4-C5 77°; C2-C3-O7-C8 -169°; C3-O7-C8-C9 74°	4.32

**CP(C)/C=C/[C@H](C=O)[Si](C)(C)C**

conformer	shape	ΔE (kJ/mol)
1	C1-P2-C4-C5 -130°; C4-C5-C6-C7 -148°; C5-C6-C7-O8 -27°; C5-C6-Si9-C10 170°	0.00
2	C1-P2-C4-C5 -17°; C4-C5-C6-C7 -148°; C5-C6-C7-O8 -26°; C5-C6-Si9-C10 -70°	0.80
3	C1-P2-C4-C5 16°; C4-C5-C6-C7 -149°; C5-C6-C7-O8 -28°; C5-C6-Si9-C10 50°	1.40
4	C1-P2-C4-C5 -134°; C4-C5-C6-C7 -144°; C5-C6-C7-O8 152°; C5-C6-Si9-C10 179°	1.44
5	C1-P2-C4-C5 129°; C4-C5-C6-C7 34°; C5-C6-C7-O8 -32°; C5-C6-Si9-C10 -176°	3.82

**OC[C@H]1NCCC[C@H]1C[C@@](O)(NCC1CCOCC1)B(O)O**

conformer	shape	ΔE (kJ/mol)
1	H23-O1-C2-C3 -79°; O1-C2-C3-N4 56°; C7-C8-C9-C10 -88°; C8-C9-C10-O11 -178°; C9-C10-O11-H37 43°; C2 on C3 axial; C9 on C8 equatorial; C13 on C14 equatorial; hydrogen bond O21-H···N12 2.30 Å; hydrogen bond O22-H···O11 2.26 Å	0.00
2	H23-O1-C2-C3 -40°; O1-C2-C3-N4 59°; C7-C8-C9-C10 -58°; C8-C9-C10-O11 73°; C9-C10-O11-H37 75°; hydrogen bond O1-H···N4 2.25 Å; hydrogen bond O22-H···O11 2.14 Å	13.95
3	H23-O1-C2-C3 174°; O1-C2-C3-N4 -75°; C7-C8-C9-C10 -77°; C8-C9-C10-O11 63°; C9-C10-O11-H37 73°; C2 on C3 axial; C9 on C8 equatorial; C13 on C14 axial; hydrogen bond O22-H···O11 2.12 Å	15.35
4	H23-O1-C2-C3 -28°; O1-C2-C3-N4 46°; C7-C8-C9-C10 -163°; C8-C9-C10-O11 161°; C9-C10-O11-H37 51°; C2 on C3 axial; C9 on C8 equatorial; C13 on C14 axial; hydrogen bond O1-H···N4 2.04 Å	37.37
5	H23-O1-C2-C3 83°; O1-C2-C3-N4 -72°; C7-C8-C9-C10 -161°; C8-C9-C10-O11 -67°; C9-C10-O11-H37 152°; C2 on C3 axial; C9 on C8 equatorial; C13 on C14 axial; hydrogen bond O21-H···O11 2.11 Å	48.37

**OC[C@H]1NCCC[C@@H]1C[C@](O)(NCC1CCOCC1)B(O)O**

conformer	shape	ΔE (kJ/mol)
1	H23-O1-C2-C3 -162°; O1-C2-C3-N4 145°; C7-C8-C9-C10 153°; C8-C9-C10-O11 99°; C9-C10-O11-H37 -41°; C2 on C3 equatorial; C9 on C8 equatorial; C13 on C14 equatorial; hydrogen bond O11-H···O1 1.73 Å; hydrogen bond O21-H···O11 2.08 Å	0.00
2	H23-O1-C2-C3 -33°; O1-C2-C3-N4 52°; C7-C8-C9-C10 155°; C8-C9-C10-O11 -63°; C9-C10-O11-H37 -150°; hydrogen bond O1-H···N4 2.14 Å; hydrogen bond O22-H···O11 2.15 Å	1.75
3	H23-O1-C2-C3 -35°; O1-C2-C3-N4 52°; C7-C8-C9-C10 60°; C8-C9-C10-O11 166°; C9-C10-O11-H37 180°; C2 on C3 equatorial; C9 on C8 equatorial; C13 on C14 equatorial; hydrogen bond O1-H···N4 2.13 Å	6.31
4	H23-O1-C2-C3 180°; O1-C2-C3-N4 -70°; C7-C8-C9-C10 161°; C8-C9-C10-O11 70°; C9-C10-O11-H37 46°; hydrogen bond O21-H···O11 2.21 Å	35.42
5	H23-O1-C2-C3 78°; O1-C2-C3-N4 175°; C7-C8-C9-C10 164°; C8-C9-C10-O11 73°; C9-C10-O11-H37 174°; C2 on C3 axial; C9 on C8 axial; C13 on C14 equatorial	40.13

**C1CC[C@H]2CCO[C@H]2CSC1**

conformer	shape	ΔE (kJ/mol)
1	differs in other angles	0.00
2	differs in other angles	2.19
3	differs in other angles	6.20
4	differs in other angles	9.35
5	differs in other angles	18.99